## Length of the C-N bond by substituent (computed, isolated molecules)

{"substituent": "bromo", "molecule": "CCc1cccc(S(=O)(=O)NCBr)c1", "length_of_the_c_n_bond_angstrom": 1.413}
{"substituent": "formyl", "molecule": "CCc1cccc(S(=O)(=O)NCC=O)c1", "length_of_the_c_n_bond_angstrom": 1.448}
{"substituent": "methoxycarbonyl", "molecule": "CCc1cccc(S(=O)(=O)NCC(=O)OC)c1", "length_of_the_c_n_bond_angstrom": 1.450}
{"substituent": "hydroxymethyl", "molecule": "CCc1cccc(S(=O)(=O)NCCO)c1", "length_of_the_c_n_bond_angstrom": 1.470}
{"substituent": "dimethylamino", "molecule": "CCc1cccc(S(=O)(=O)NCN(C)C)c1", "length_of_the_c_n_bond_angstrom": 1.476}